# Calculated reaction energies (isolated molecules, 298.15 K, machine-learned potential, ±2 kJ/mol)

reaction                                                      ΔH (kJ/mol)  ΔG (kJ/mol)
C#CCC(C)P(=O)(OC)OC + O -> C#CCC(C)P(=O)(O)OC + CO            10.5         7.2
C#CCC(C)P(=O)(OC)OC + C -> C#CCC + CCP(=O)(OC)OC              13.2         3.0
C#CCC(C)P(=O)(OC)OC + ClCl -> C#CCC(C)(Cl)P(=O)(OC)OC + Cl    -117.9       -112.1
C#CCC(C)P(=O)(OC)OC + C -> C#CC + COP(=O)(OC)C(C)C            8.0          2.3
C#CCC(C)P(=O)(OC)OC + ClCl -> C#CCC(C)P(=O)(OC)OCCl + Cl      -126.6       -119.6
C#CCC(C)P(=O)(OC)OC + [H][H] -> C=CCC(C)P(=O)(OC)OC           -167.4       -130.9
C#CCC(C)S(C)(=O)=O + ClCl -> C#CCC(C)S(=O)(=O)CCl + Cl        -96.6        -93.8
C#CCC(C)S(C)(=O)=O + [H][H] -> C=CCC(C)S(C)(=O)=O             -169.4       -132.9
C#CCC(C)S(C)(=O)=O + C -> C#C + CCC(C)S(C)(=O)=O              28.9         29.0
C#CCC(C)S(C)(=O)=O + ClCl -> C#CCC(C)(Cl)S(C)(=O)=O + Cl      -114.9       -110.6
C#CCC(C)S(C)(=O)=O + C -> C#CC + CC(C)S(C)(=O)=O              5.3          0.1
C#CCC(C)SC + OO -> C#CCC(C)S(C)=O + O                         -218.2       -211.9
C#CCC(C)SC + [H][H] -> C=CCC(C)SC                             -166.0       -129.6
C#CCC(C)SC + ClCl -> C#CC(Cl)C(C)SC + Cl                      -109.9       -106.9
C#CCC(C)SC + ClCl -> C#CCC(C)SCCl + Cl                        -114.5       -111.1
C#CCC(C)SC + C -> C#CC + CSC(C)C                              9.2          4.2
C#CCC(C)[N+](=O)[O-] + [H][H] -> C=CCC(C)[N+](=O)[O-]         -172.8       -135.8
C#CCC(C)[N+](=O)[O-] + 3 [H][H] -> C#CCC(C)N + 2 O            -437.3       -421.8
C#CCC(C)[N+](=O)[O-] + ClCl -> C#CCC(CCl)[N+](=O)[O-] + Cl    -107.3       -103.8
C#CCC(C)[N+](=O)[O-] + C -> C#CC + CC(C)[N+](=O)[O-]          3.1          -1.9
C#CCC(C)[N+](=O)[O-] + C -> C#C + CCC(C)[N+](=O)[O-]          21.9         22.3
C#CCC(C)[N+](=O)[O-] + ClCl -> C#CC(Cl)C(C)[N+](=O)[O-] + Cl  -103.7       -100.7
C=CC(C)CBr + Cl -> CC(Cl)C(C)CBr                              -73.6        -26.2
C=CC(C)CBr + Br -> CC(CBr)CCBr                                -75.8        -27.9
C=CC(C)CBr + N -> C=CC(C)CN + Br                              20.9         23.5
C=CC(C)CBr + O -> CC(CBr)CCO                                  -37.4        10.9
C=CC(C)CBr + C -> C=C + CC(C)CBr                              18.6         15.8
C=CC(C)CBr + C=CC=C -> CC(CBr)C1CC=CCC1                       -162.9       -99.1
C=CC(C)CBr + ClCl -> C=CC(C)C(Cl)Br + Cl                      -111.6       -108.4
C=CC(C)CBr + O -> CC(O)C(C)CBr                                -50.4        -1.6
C=CC(C)CC(=O)O + C -> C=CC(C)CC + O=CO                        40.3         32.3
C=CC(C)CC(=O)O + Cl -> CC(Cl)C(C)CC(=O)O                      -76.4        -29.4
C=CC(C)CC(=O)O + C -> C=C + CC(C)CC(=O)O                      18.7         15.8
C=CC(C)CC(=O)O + CO -> C=CC(C)CC(=O)OC + O                    -20.7        -15.2
C=CC(C)CC(=O)O + Br -> CC(CCBr)CC(=O)O                        -71.2        -23.1
C=CC(C)CC(=O)O + Cl -> CC(CCCl)CC(=O)O                        -61.5        -15.9
C=CC(C)CC(=O)O + ClCl -> C=CC(CCl)CC(=O)O + Cl                -119.4       -115.9
C=CC(C)CC(=O)O + ClCl -> C=CC(C)(Cl)CC(=O)O + Cl              -126.3       -120.6